Conformers of CC[C@H](CCc1cn(C)nn1)C[C@@]12CC[C@@H]1C2 (computed, isolated molecules, atoms numbered as in the SMILES, hydrogens last, machine-learned potential, ±0.004 eV)

conformer	shape	relative energy (eV)
1	C1-C2-C3-C4 -62°; C2-C3-C4-C5 176°; C3-C4-C5-C6 -55°; C4-C5-C6-C7 -81°; C2-C3-C12-C13 -61°	0.000
2	C1-C2-C3-C4 64°; C2-C3-C4-C5 172°; C3-C4-C5-C6 -55°; C4-C5-C6-C7 -88°; C2-C3-C12-C13 -58°	0.008
3	C1-C2-C3-C4 58°; C2-C3-C4-C5 58°; C3-C4-C5-C6 60°; C4-C5-C6-C7 85°; C2-C3-C12-C13 -56°	0.015
4	C1-C2-C3-C4 65°; C2-C3-C4-C5 173°; C3-C4-C5-C6 -54°; C4-C5-C6-C7 114°; C2-C3-C12-C13 -56°	0.033
5	C1-C2-C3-C4 -164°; C2-C3-C4-C5 79°; C3-C4-C5-C6 72°; C4-C5-C6-C7 -105°; C2-C3-C12-C13 -168°	0.049